Computed conformers (isolated molecules, atoms numbered as in the SMILES, hydrogens last, from a machine-learned potential, ±0.4 kJ/mol)

NCC[C@H](CO)c1ccc(C(F)(F)F)cc1

conformer	shape	ΔE (kJ/mol)
1	H17-N1-C2-C3 65°; N1-C2-C3-C4 79°; C2-C3-C4-C5 -69°; C3-C4-C5-O6 72°; C4-C5-O6-H26 -65°; hydrogen bond O6-H···N1 1.84 Å	0.00
2	H17-N1-C2-C3 167°; N1-C2-C3-C4 55°; C2-C3-C4-C5 -180°; C3-C4-C5-O6 -64°; C4-C5-O6-H26 -72°	11.07
3	H17-N1-C2-C3 176°; N1-C2-C3-C4 -55°; C2-C3-C4-C5 -62°; C3-C4-C5-O6 -58°; C4-C5-O6-H26 -70°	11.40
4	H17-N1-C2-C3 -172°; N1-C2-C3-C4 61°; C2-C3-C4-C5 -176°; C3-C4-C5-O6 174°; C4-C5-O6-H26 176°	13.05
5	H17-N1-C2-C3 177°; N1-C2-C3-C4 -180°; C2-C3-C4-C5 -174°; C3-C4-C5-O6 61°; C4-C5-O6-H26 72°	14.79

NCC[C@H](CO)c1ccco1

conformer	shape	ΔE (kJ/mol)
1	H12-N1-C2-C3 63°; N1-C2-C3-C4 79°; C2-C3-C4-C5 -67°; C3-C4-C5-O6 72°; C4-C5-O6-H21 -68°; hydrogen bond O6-H···N1 1.85 Å	0.00
2	H12-N1-C2-C3 -67°; N1-C2-C3-C4 -55°; C2-C3-C4-C5 -55°; C3-C4-C5-O6 -51°; C4-C5-O6-H21 -56°	7.46
3	H12-N1-C2-C3 65°; N1-C2-C3-C4 179°; C2-C3-C4-C5 -177°; C3-C4-C5-O6 175°; C4-C5-O6-H21 55°	7.90
4	H12-N1-C2-C3 -168°; N1-C2-C3-C4 -58°; C2-C3-C4-C5 -55°; C3-C4-C5-O6 -52°; C4-C5-O6-H21 -55°	12.10
5	H12-N1-C2-C3 54°; N1-C2-C3-C4 -176°; C2-C3-C4-C5 -58°; C3-C4-C5-O6 -51°; C4-C5-O6-H21 -58°	12.31

NCC[C@H]([SiH3])CO

conformer	shape	ΔE (kJ/mol)
1	H8-N1-C2-C3 166°; N1-C2-C3-C4 -84°; C2-C3-C4-Si5 171°; C3-C4-C6-O7 56°; C4-C6-O7-H20 -78°; hydrogen bond O7-H···N1 1.99 Å	0.00
2	H8-N1-C2-C3 75°; N1-C2-C3-C4 63°; C2-C3-C4-Si5 -60°; C3-C4-C6-O7 -58°; C4-C6-O7-H20 -178°	6.91
3	H8-N1-C2-C3 52°; N1-C2-C3-C4 56°; C2-C3-C4-Si5 180°; C3-C4-C6-O7 -78°; C4-C6-O7-H20 179°	10.46
4	H8-N1-C2-C3 -171°; N1-C2-C3-C4 65°; C2-C3-C4-Si5 -141°; C3-C4-C6-O7 -58°; C4-C6-O7-H20 177°	13.40
5	H8-N1-C2-C3 -55°; N1-C2-C3-C4 -59°; C2-C3-C4-Si5 -54°; C3-C4-C6-O7 -62°; C4-C6-O7-H20 69°	13.86